Relaxed molecules, calculated positions (Å). Atoms in the order of the SMILES, hydrogens last

C[S@](=O)[C@@H](O)[C@@H](O)CC=O:

Bonds of each atom but hydrogen, with their lengths:
C1: S2 1.79, H11 1.09, H12 1.08, H13 1.09
S2: C1 1.79, O3 1.50, C4 1.86
O3: S2 1.50
C4: S2 1.86, O5 1.40, C6 1.51, H14 1.10
O5: C4 1.40, H15 0.98
C6: C4 1.51, O7 1.41, C8 1.51, H16 1.10
O7: C6 1.41, H17 0.96
C8: C6 1.51, C9 1.50, H18 1.10, H19 1.10
C9: C8 1.50, O10 1.22, H20 1.10
O10: C9 1.22

Double bonds: S2=O3, C9=O10

atom  x (Å)  y (Å)  z (Å)
C1    -1.92  0.32   2.15
S2    -1.41  1.49   0.90
O3    -2.66  1.98   0.22
C4    -0.78  0.26   -0.34
O5    -1.14  0.77   -1.59
C6    0.72   0.12   -0.25
O7    0.98   -0.37  1.05
C8    1.25   -0.81  -1.32
C9    2.74   -0.99  -1.24
O10   3.42   -0.55  -0.33
H11   -2.66  -0.35  1.72
H12   -2.35  0.88   2.97
H13   -1.03  -0.23  2.47
H14   -1.27  -0.70  -0.13
H15   -1.98  1.25   -1.44
H16   1.16   1.12   -0.38
H17   1.94   -0.38  1.14
H18   1.00   -0.43  -2.32
H19   0.79   -1.80  -1.23
H20   3.21   -1.57  -2.05

C#CCc1nccc(C=C)n1:

Bonds of each atom but hydrogen, with their lengths:
C1: C2 1.20, H12 1.06
C2: C1 1.20, C3 1.47
C3: C2 1.47, C4 1.51, H13 1.10, H14 1.09
C4: C3 1.51, N5 1.33, N11 1.34
N5: C4 1.33, C6 1.33
C6: N5 1.33, C7 1.38, H15 1.09
C7: C6 1.38, C8 1.40, H16 1.08
C8: C7 1.40, C9 1.47, N11 1.34
C9: C8 1.47, C10 1.34, H17 1.08
C10: C9 1.34, H18 1.08, H19 1.08
N11: C4 1.34, C8 1.34

Double bond: C9=C10
Triple bond: C1#C2
Aromatic bonds: C4:N5, C4:N11, N5:C6, C6:C7, C7:C8, C8:N11

atom  x (Å)  y (Å)  z (Å)
C1    3.68   -0.98  0.69
C2    3.00   -0.21  0.07
C3    2.14   0.71   -0.68
C4    0.74   0.17   -0.80
N5    0.48   -0.61  -1.85
C6    -0.76  -1.09  -1.92
C7    -1.72  -0.81  -0.97
C8    -1.35  0.02   0.09
C9    -2.31  0.37   1.14
C10   -2.00  1.13   2.20
N11   -0.11  0.52   0.17
H12   4.29   -1.65  1.24
H13   2.55   0.85   -1.69
H14   2.11   1.68   -0.18
H15   -0.98  -1.73  -2.77
H16   -2.72  -1.21  -1.04
H17   -3.31  -0.03  1.03
H18   -1.00  1.52   2.31
H19   -2.74  1.36   2.95

CP(C)CC(=O)[C@H](O)C=O:

Bonds of each atom but hydrogen, with their lengths:
C1: P2 1.84, H11 1.09, H12 1.08, H13 1.09
P2: C1 1.84, C3 1.83, C4 1.87
C3: P2 1.83, H14 1.09, H15 1.09, H16 1.09
C4: P2 1.87, C5 1.49, H17 1.09, H18 1.08
C5: C4 1.49, O6 1.21, C7 1.53
O6: C5 1.21
C7: C5 1.53, O8 1.39, C9 1.53, H19 1.10
O8: C7 1.39, H20 0.97
C9: C7 1.53, O10 1.20, H21 1.10
O10: C9 1.20

Double bonds: C5=O6, C9=O10

atom  x (Å)  y (Å)  z (Å)
C1    1.41   -1.94  1.59
P2    1.28   -0.32  0.73
C3    1.05   0.78   2.18
C4    -0.50  -0.47  0.19
C5    -0.89  0.77   -0.53
O6    -1.41  1.73   0.00
C7    -0.54  0.88   -2.02
O8    -0.81  2.16   -2.49
C9    -1.34  -0.15  -2.82
O10   -1.17  -1.34  -2.75
H11   0.60   -2.09  2.30
H12   1.41   -2.74  0.86
H13   2.36   -1.98  2.13
H14   0.70   1.76   1.84
H15   0.33   0.37   2.89
H16   2.01   0.92   2.68
H17   -1.14  -0.61  1.06
H18   -0.55  -1.32  -0.48
H19   0.52   0.62   -2.12
H20   -1.21  2.64   -1.75
H21   -2.09  0.31   -3.48

C=CCc1cccc(C(C)(C)C)c1:

Bonds of each atom but hydrogen, with their lengths:
C1: C2 1.32, H14 1.08, H15 1.08
C2: C1 1.32, C3 1.51, H16 1.09
C3: C2 1.51, C4 1.50, H17 1.09, H18 1.09
C4: C3 1.50, C5 1.40, C13 1.40
C5: C4 1.40, C6 1.39, H19 1.08
C6: C5 1.39, C7 1.39, H20 1.08
C7: C6 1.39, C8 1.39, H21 1.08
C8: C7 1.39, C9 1.53, C13 1.40
C9: C8 1.53, C10 1.52, C11 1.53, C12 1.54
C10: C9 1.52, H22 1.09, H23 1.09, H24 1.09
C11: C9 1.53, H25 1.09, H26 1.09, H27 1.09
C12: C9 1.54, H28 1.09, H29 1.09, H30 1.08
C13: C4 1.40, C8 1.40, H31 1.09

Double bond: C1=C2
Aromatic bonds: C4:C5, C4:C13, C5:C6, C6:C7, C7:C8, C8:C13

atom  x (Å)  y (Å)  z (Å)
C1    2.98   -1.61  1.51
C2    3.47   -0.38  1.46
C3    2.96   0.74   0.59
C4    1.80   0.36   -0.28
C5    2.00   -0.16  -1.56
C6    0.92   -0.54  -2.34
C7    -0.38  -0.42  -1.85
C8    -0.61  0.09   -0.58
C9    -2.02  0.26   0.00
C10   -3.10  -0.16  -0.99
C11   -2.25  1.73   0.37
C12   -2.15  -0.61  1.26
C13   0.49   0.47   0.19
H14   2.14   -1.91  0.90
H15   3.41   -2.35  2.17
H16   4.32   -0.12  2.09
H17   2.68   1.58   1.23
H18   3.78   1.10   -0.03
H19   3.01   -0.26  -1.94
H20   1.08   -0.94  -3.33
H21   -1.20  -0.72  -2.48
H22   -4.08  -0.02  -0.53
H23   -3.06  0.44   -1.90
H24   -3.01  -1.21  -1.27
H25   -3.25  1.85   0.78
H26   -1.54  2.07   1.12
H27   -2.16  2.36   -0.51
H28   -3.15  -0.50  1.69
H29   -2.00  -1.66  1.02
H30   -1.42  -0.33  2.01
H31   0.34   0.87   1.19

C=C(C)C(=O)/C=C\[C@H](O)C(=C)C:

Bonds of each atom but hydrogen, with their lengths:
C1: C2 1.33, H13 1.08, H14 1.09
C2: C1 1.33, C3 1.49, C4 1.49
C3: C2 1.49, H15 1.09, H16 1.09, H17 1.09
C4: C2 1.49, O5 1.23, C6 1.49
O5: C4 1.23
C6: C4 1.49, C7 1.34, H18 1.07
C7: C6 1.34, C8 1.51, H19 1.08
C8: C7 1.51, O9 1.41, C10 1.50, H20 1.10
O9: C8 1.41, H21 0.96
C10: C8 1.50, C11 1.33, C12 1.50
C11: C10 1.33, H22 1.09, H23 1.08
C12: C10 1.50, H24 1.09, H25 1.08, H26 1.10

Double bonds: C1=C2, C4=O5, C6=C7, C10=C11

atom  x (Å)  y (Å)  z (Å)
C1    -2.24  -1.12  2.49
C2    -1.38  -0.11  2.59
C3    -0.91  0.45   3.89
C4    -0.77  0.50   1.37
O5    0.17   1.28   1.50
C6    -1.32  0.17   0.03
C7    -0.58  0.19   -1.09
C8    0.90   0.50   -1.16
O9    1.09   1.90   -1.10
C10   1.49   -0.05  -2.43
C11   2.00   0.74   -3.37
C12   1.47   -1.55  -2.53
H13   -2.55  -1.53  1.54
H14   -2.66  -1.58  3.38
H15   -1.09  1.52   3.94
H16   0.17   0.32   4.00
H17   -1.41  -0.04  4.72
H18   -2.37  -0.05  -0.03
H19   -1.08  -0.01  -2.03
H20   1.40   0.02   -0.31
H21   0.84   2.14   -0.20
H22   2.42   0.31   -4.28
H23   2.01   1.81   -3.25
H24   1.91   -1.88  -3.47
H25   0.46   -1.94  -2.46
H26   2.04   -2.00  -1.71

C[S@](=O)C1=CCC[C@@H]1S:

Bonds of each atom but hydrogen, with their lengths:
C1: S2 1.79, H10 1.08, H11 1.09, H12 1.10
S2: C1 1.79, O3 1.48, C4 1.77
O3: S2 1.48
C4: S2 1.77, C5 1.34, C8 1.51
C5: C4 1.34, C6 1.50, H13 1.08
C6: C5 1.50, C7 1.53, H14 1.09, H15 1.09
C7: C6 1.53, C8 1.54, H16 1.09, H17 1.09
C8: C4 1.51, C7 1.54, S9 1.83, H18 1.09
S9: C8 1.83, H19 1.34

Double bonds: S2=O3, C4=C5

atom  x (Å)  y (Å)  z (Å)
C1    0.29   -0.85  2.57
S2    1.34   0.27   1.64
O3    1.01   1.63   2.12
C4    0.54   0.04   0.08
C5    1.12   -0.56  -0.97
C6    0.22   -0.53  -2.17
C7    -1.14  -0.15  -1.57
C8    -0.81  0.61   -0.27
S9    -0.70  2.40   -0.63
H10   -0.74  -0.53  2.49
H11   0.62   -0.79  3.61
H12   0.42   -1.87  2.19
H13   2.13   -0.95  -0.97
H14   0.19   -1.48  -2.70
H15   0.58   0.22   -2.88
H16   -1.76  0.44   -2.24
H17   -1.69  -1.05  -1.31
H18   -1.56  0.45   0.50
H19   -0.07  2.71   0.51